Tautomeric equilibria (calculated, isolated molecules, 298.15 K, ±0.5 kcal/mol)

| tautomer A | tautomer B | ΔH (A to B) (kcal/mol) | ΔG (A to B) (kcal/mol) |
| --- | --- | --- | --- |
| N#CN1CC(Br)CC1=O | N#CN1CC(Br)C=C1O | 19.9 | 19.6 |
| N#CN1CC(C(F)(F)F)CC1=O | N#CN1CC(C(F)(F)F)C=C1O | 22.2 | 21.9 |
| N#CN1CC(C(N)=O)CC1=O | N#CN1CC(C(N)=O)C=C1O | 22.0 | 22.2 |
| N#CN1CC(C(N)=O)CC1=O | N#CN1CC(=C(N)O)CC1=O | 21.7 | 21.7 |
| N#CN1CC(C(N)=O)CC1=O | N#CN1CC(C(=N)O)C=C1O | 33.6 | 34.1 |
| N#CN1CC(C(N)=O)CC1=O | N#CN1CC(=C(N)O)C=C1O | 41.8 | 41.3 |
| N#CN1CC(C2CC2)CC1=O | N#CN1CC(C2CC2)C=C1O | 23.4 | 23.3 |
| N#CN1CC(C=O)CC1=O | N#CN1CC(=CO)CC1=O | 6.7 | 6.3 |
| N#CN1CC(C=O)CC1=O | N#CN1CC(C=O)C=C1O | 21.6 | 21.4 |
| N#CN1CC(C=O)CC1=O | N#CN1CC(=CO)C=C1O | 25.3 | 24.6 |
| N#CN1CC(CN)CC1=O | N#CN1CC(CN)C=C1O | 23.3 | 23.1 |
| N#CN1CC(F)CC1=O | N#CN1CC(F)C=C1O | 20.5 | 20.4 |
| N#CN1CC(S)CC1=O | N#CN1CC(S)C=C1O | 21.4 | 21.2 |